**Reaction enthalpies from bond strengths, calculated (isolated molecules, 298.15 K, bond dissociation enthalpies in kJ/mol, machine-learned potential, ±2 kJ/mol)**

SCOc1c[nH]nn1 + water, O -> OCS + Oc1c[nH]nn1: ΔH 12.5 kJ/mol
  broken: C-O in SCOc1c[nH]nn1 255.0, O-H in water, O 496.4
  formed: C-O in OCS 372.7, O-H in Oc1c[nH]nn1 366.2